Bond dissociation enthalpies (computed, gas phase, 298.15 K, ±2 kJ/mol)

FC(F)Oc1nn[nH]n1

bond,radicals formed,bond dissociation enthalpy (kJ/mol)
C-F,[F] + F[CH]Oc1nn[nH]n1,519.5
C-O,F[CH]F + [O]c1nn[nH]n1,342.3
C-O,[O]C(F)F + [c]1nn[nH]n1,475.3
C-H,F[C](F)Oc1nn[nH]n1 + [H],442.1
N-H,FC(F)OC1=N[N]N=N1 + [H],444.7

FC(F)Sc1nncc2c1CCCN2

bond,radicals formed,bond dissociation enthalpy (kJ/mol)
C-F,[F] + F[CH]Sc1nncc2c1CCCN2,483.8
C-S,F[CH]F + [S]c1nncc2c1CCCN2,309.5
C-S,FC(F)[S] + [c]1nncc2c1CCCN2,367.7
C-H,F[C](F)Sc1nncc2c1CCCN2 + [H],422.6
C-H,FC(F)Sc1nn[c]c2c1CCCN2 + [H],452.1
C-H,FC(F)Sc1nncc2c1[CH]CCN2 + [H],359.5
C-H,FC(F)Sc1nncc2c1C[CH]CN2 + [H],419.6
C-H,FC(F)Sc1nncc2c1CC[CH]N2 + [H],379.2
N-H,FC(F)Sc1nncc2c1CCC[N]2 + [H],385.5

FC(F)Sc1nnsn1

bond,radicals formed,bond dissociation enthalpy (kJ/mol)
C-F,[F] + F[CH]Sc1nnsn1,480.6
C-S,F[CH]F + [S]c1nnsn1,302.0
C-S,FC(F)[S] + [c]1nnsn1,384.9
C-H,F[C](F)Sc1nnsn1 + [H],419.3

FC(F)c1cc(C=Cc2nnn[nH]2)ccn1

bond,radicals formed,bond dissociation enthalpy (kJ/mol)
C-F,[F] + F[CH]c1cc(C=Cc2nnn[nH]2)ccn1,450.7
C-C,F[CH]F + [c]1cc(C=Cc2nnn[nH]2)ccn1,426.6
C-C,FC(F)c1c[c]ccn1 + [CH]=Cc1nnn[nH]1,488.3
C-C,[CH]=Cc1ccnc(C(F)F)c1 + [c]1nnn[nH]1,529.7
C-H,F[C](F)c1cc(C=Cc2nnn[nH]2)ccn1 + [H],398.9
C-H,FC(F)c1[c]c(C=Cc2nnn[nH]2)ccn1 + [H],475.2
C-H,FC(F)c1cc([C]=Cc2nnn[nH]2)ccn1 + [H],443.9
C-H,FC(F)c1cc(C=[C]c2nnn[nH]2)ccn1 + [H],458.2
N-H,FC(F)c1cc(C=CC2=NN=N[N]2)ccn1 + [H],415.7
C-H,FC(F)c1cc(C=Cc2nnn[nH]2)[c]cn1 + [H],474.3
C-H,FC(F)c1cc(C=Cc2nnn[nH]2)c[c]n1 + [H],455.1

FC(F)c1cc[nH]c1

bond,radicals formed,bond dissociation enthalpy (kJ/mol)
C-F,[F] + F[CH]c1cc[nH]c1,464.5
C-C,F[CH]F + [c]1cc[nH]c1,474.5
C-H,F[C](F)c1cc[nH]c1 + [H],399.5
C-H,FC(F)c1[c]c[nH]c1 + [H],502.4
C-H,FC(F)c1c[c][nH]c1 + [H],502.8
N-H,FC(F)C1=C[N]C=C1 + [H],404.7
C-H,FC(F)c1[c][nH]cc1 + [H],503.1

FC(F)c1ccc2ccccc2c1

bond,radicals formed,bond dissociation enthalpy (kJ/mol)
C-F,[F] + F[CH]c1ccc2ccccc2c1,446.6
C-C,F[CH]F + [c]1ccc2ccccc2c1,444.3
C-H,F[C](F)c1ccc2ccccc2c1 + [H],388.2
C-H,FC(F)c1[c]cc2ccccc2c1 + [H],475.0
C-H,FC(F)c1c[c]c2ccccc2c1 + [H],474.5
C-H,FC(F)c1ccc2[c]cccc2c1 + [H],473.8
C-H,FC(F)c1ccc2c[c]ccc2c1 + [H],472.3
C-H,FC(F)c1ccc2cc[c]cc2c1 + [H],472.6
C-H,FC(F)c1ccc2ccc[c]c2c1 + [H],474.2
C-H,FC(F)c1[c]c2ccccc2cc1 + [H],478.7

FC(F)c1ccccc1CSc1ncsn1

bond,radicals formed,bond dissociation enthalpy (kJ/mol)
C-F,[F] + F[CH]c1ccccc1CSc1ncsn1,452.9
C-C,F[CH]F + [c]1ccccc1CSc1ncsn1,443.7
C-C,FC(F)c1[c]cccc1 + [CH2]Sc1ncsn1,407.6
C-S,[CH2]c1ccccc1C(F)F + [S]c1ncsn1,268.3
C-S,FC(F)c1ccccc1C[S] + [c]1ncsn1,384.2
C-H,F[C](F)c1ccccc1CSc1ncsn1 + [H],398.1
C-H,FC(F)c1[c]cccc1CSc1ncsn1 + [H],476.4
C-H,FC(F)c1c[c]ccc1CSc1ncsn1 + [H],473.8
C-H,FC(F)c1cc[c]cc1CSc1ncsn1 + [H],472.7
C-H,FC(F)c1ccc[c]c1CSc1ncsn1 + [H],473.2
C-H,FC(F)c1ccccc1[CH]Sc1ncsn1 + [H],371.4
C-H,FC(F)c1ccccc1CSc1n[c]sn1 + [H],472.6

FC(F)c1ccccc1OC(F)(F)F

bond,radicals formed,bond dissociation enthalpy (kJ/mol)
C-F,[F] + F[CH]c1ccccc1OC(F)(F)F,447.3
C-C,F[CH]F + FC(F)(F)Oc1[c]cccc1,441.8
C-O,FC(F)c1[c]cccc1 + [O]C(F)(F)F,456.7
C-O,[O]c1ccccc1C(F)F + F[C](F)F,335.8
C-F,F[C](F)Oc1ccccc1C(F)F + [F],530.6
C-H,F[C](F)c1ccccc1OC(F)(F)F + [H],398.1
C-H,FC(F)c1[c]cccc1OC(F)(F)F + [H],478.7
C-H,FC(F)c1c[c]ccc1OC(F)(F)F + [H],475.4
C-H,FC(F)c1cc[c]cc1OC(F)(F)F + [H],474.1
C-H,FC(F)c1ccc[c]c1OC(F)(F)F + [H],477.8